Conformers (calculated, gas phase, atoms numbered as in the SMILES, hydrogens last, ±0.1 kcal/mol)

**Fc1nn(CO[C@@H]2CC[C@@H]3NCSCCC[C@@H]32)c2cnccc12**

conformer,shape,relative energy (kcal/mol)
1,N3-N4-C5-O6 113°; N4-C5-O6-C7 -68°; C5-O6-C7-C8 -84°,0.00
2,N3-N4-C5-O6 114°; N4-C5-O6-C7 -66°; C5-O6-C7-C8 -80°,0.03
3,N3-N4-C5-O6 73°; N4-C5-O6-C7 67°; C5-O6-C7-C8 -92°; hydrogen bond N11-H···O6 2.29 Å,2.11
4,N3-N4-C5-O6 112°; N4-C5-O6-C7 -72°; C5-O6-C7-C8 -88°,2.99
5,N3-N4-C5-O6 112°; N4-C5-O6-C7 -71°; C5-O6-C7-C8 -87°,2.99

**Fc1nn(CO[C@@H]2CC[C@H]3NCSCCC[C@@H]32)c2cnccc12**

conformer,shape,relative energy (kcal/mol)
1,N3-N4-C5-O6 -106°; N4-C5-O6-C7 68°; C5-O6-C7-C8 -136°,0.00
2,N3-N4-C5-O6 109°; N4-C5-O6-C7 -68°; C5-O6-C7-C8 -84°,0.17
3,N3-N4-C5-O6 72°; N4-C5-O6-C7 67°; C5-O6-C7-C8 -96°,1.91
4,N3-N4-C5-O6 -96°; N4-C5-O6-C7 69°; C5-O6-C7-C8 -94°,2.54
5,N3-N4-C5-O6 75°; N4-C5-O6-C7 68°; C5-O6-C7-C8 -162°,3.48

**Fc1nn(CO[C@@H]2CC[C@H]3NCSCCC[C@H]32)c2cnccc12**

conformer,shape,relative energy (kcal/mol)
1,N3-N4-C5-O6 102°; N4-C5-O6-C7 -68°; C5-O6-C7-C8 -154°,0.00
2,N3-N4-C5-O6 64°; N4-C5-O6-C7 54°; C5-O6-C7-C8 180°,2.24
3,N3-N4-C5-O6 68°; N4-C5-O6-C7 57°; C5-O6-C7-C8 -179°,2.26
4,N3-N4-C5-O6 -110°; N4-C5-O6-C7 66°; C5-O6-C7-C8 -170°,2.40
5,N3-N4-C5-O6 112°; N4-C5-O6-C7 -68°; C5-O6-C7-C8 -83°,2.74

**Fc1nn[nH]c1O[C@@H]1CC[C@@H]2CC[C@@H](Br)C[C@@H]2[C@@H]2SCNC[C@H]2C1**

conformer,shape,relative energy (kcal/mol)
1,N5-C6-O7-C8 158°; C6-O7-C8-C9 -62°,0.00
2,N5-C6-O7-C8 178°; C6-O7-C8-C9 -74°,0.07
3,N5-C6-O7-C8 -172°; C6-O7-C8-C9 -159°,0.19
4,N5-C6-O7-C8 -151°; C6-O7-C8-C9 -178°,0.27
5,N5-C6-O7-C8 163°; C6-O7-C8-C9 -69°,1.06

**Fc1nn[nH]c1O[C@@H]1CC[C@@H]2CC[C@@H](Br)C[C@H]2[C@H]2SCNC[C@H]2C1**

conformer,shape,relative energy (kcal/mol)
1,N5-C6-O7-C8 -173°; C6-O7-C8-C9 -162°,0.00
2,N5-C6-O7-C8 168°; C6-O7-C8-C9 -71°,0.15
3,N5-C6-O7-C8 -160°; C6-O7-C8-C9 -168°,0.16
4,N5-C6-O7-C8 155°; C6-O7-C8-C9 -68°,0.62
5,N5-C6-O7-C8 160°; C6-O7-C8-C9 -65°,1.01

**Fc1nn[nH]c1O[C@@H]1CC[C@@H]2CC[C@H](Br)C[C@@H]2[C@@H]2SCNC[C@H]2C1**

conformer,shape,relative energy (kcal/mol)
1,N5-C6-O7-C8 -131°; C6-O7-C8-C9 -160°; C10 on C11 axial; Br15 on C14 equatorial; C18 on C17 equatorial; C17 on C18 equatorial; C24 on C23 equatorial,0.00
2,N5-C6-O7-C8 82°; C6-O7-C8-C9 -167°; C10 on C11 axial; Br15 on C14 equatorial; C18 on C17 equatorial; C17 on C18 equatorial; C24 on C23 equatorial,0.95
3,N5-C6-O7-C8 -180°; C6-O7-C8-C9 68°; C10 on C11 axial; Br15 on C14 equatorial; C18 on C17 equatorial; C17 on C18 equatorial; C24 on C23 equatorial,1.29
4,N5-C6-O7-C8 105°; C6-O7-C8-C9 68°; C10 on C11 axial; Br15 on C14 equatorial; C18 on C17 equatorial; C17 on C18 equatorial; C24 on C23 equatorial,2.72
5,N5-C6-O7-C8 -11°; C6-O7-C8-C9 76°; C10 on C11 axial; Br15 on C14 equatorial; C18 on C17 equatorial; C17 on C18 equatorial; C24 on C23 equatorial,5.27